Vibrations (computed, isolated molecules, harmonic)

O=C(O)c1c(B(O)O)ccc2ccccc12, C11H9BO4

Harmonic vibrations (cm^-1): 36, 56, 86, 103, 139, 183, 199, 201, 276, 337, 356, 376, 409, 466, 497, 504, 529, 534, 563, 572, 605, 627, 653, 679, 691, 721, 761, 775, 824, 844, 856, 889, 896, 979, 992, 1007, 1011, 1023, 1032, 1049, 1143, 1146, 1165, 1196, 1204, 1242, 1288, 1329, 1349, 1386, 1402, 1415, 1431, 1461, 1502, 1544, 1600, 1636, 1668, 1795, 3168, 3178, 3186, 3191, 3206, 3242, 3770, 3895, 3899
Zero-point energy: 117.2 kcal/mol
Entropy at 298.15 K (vibrations below 60 cm^-1 counted as 60): 478.7 J/(mol K)
Rotational constants (GHz): 0.992, 0.406, 0.308

NCCC(O)O, C3H9NO2

Harmonic vibrations (cm^-1): 93, 216, 259, 279, 315, 386, 423, 524, 682, 771, 829, 857, 929, 968, 1010, 1048, 1106, 1123, 1176, 1251, 1294, 1336, 1376, 1396, 1418, 1443, 1476, 1519, 1532, 1656, 3015, 3038, 3053, 3099, 3113, 3501, 3565, 3589, 3841
Zero-point energy: 83.6 kcal/mol
Entropy at 298.15 K (vibrations below 60 cm^-1 counted as 60): 336.6 J/(mol K)
Rotational constants (GHz): 5.118, 2.739, 2.340

F[C@@H](Cl)C1CC1, C4H6ClF

Harmonic vibrations (cm^-1): 87, 180, 278, 339, 414, 495, 756, 797, 848, 886, 958, 970, 1058, 1082, 1090, 1132, 1201, 1206, 1221, 1285, 1344, 1448, 1478, 1522, 3104, 3150, 3155, 3193, 3239, 3252
Zero-point energy: 58.8 kcal/mol
Entropy at 298.15 K (vibrations below 60 cm^-1 counted as 60): 331.8 J/(mol K)
Rotational constants (GHz): 4.847, 2.024, 1.525

CP(C)[C@@H](O)Cc1ccc([N+](=O)[O-])cc1, C10H14NO3P

Harmonic vibrations (cm^-1): 32, 42, 43, 58, 73, 130, 160, 182, 200, 214, 223, 246, 276, 304, 306, 361, 394, 416, 420, 471, 521, 529, 640, 641, 682, 703, 729, 736, 777, 814, 838, 855, 868, 871, 888, 900, 914, 973, 987, 999, 1025, 1036, 1088, 1120, 1134, 1181, 1197, 1223, 1233, 1286, 1313, 1327, 1332, 1345, 1363, 1386, 1390, 1447, 1465, 1472, 1477, 1483, 1486, 1534, 1585, 1648, 1654, 2982, 3037, 3038, 3048, 3102, 3125, 3126, 3135, 3135, 3183, 3189, 3233, 3234, 3792
Zero-point energy: 144.4 kcal/mol
Entropy at 298.15 K (vibrations below 60 cm^-1 counted as 60): 532.7 J/(mol K)
Rotational constants (GHz): 1.713, 0.195, 0.190

O=C(/C=C/[N+](=O)[O-])OCc1ccco1, C8H7NO5

Harmonic vibrations (cm^-1): 26, 38, 42, 69, 112, 123, 149, 213, 241, 284, 315, 370, 465, 565, 611, 643, 650, 693, 753, 763, 770, 789, 844, 891, 901, 904, 915, 940, 986, 988, 1002, 1019, 1039, 1111, 1179, 1190, 1256, 1260, 1272, 1325, 1330, 1387, 1407, 1435, 1481, 1540, 1595, 1644, 1708, 1782, 3106, 3172, 3234, 3261, 3263, 3274, 3293
Zero-point energy: 93.8 kcal/mol
Entropy at 298.15 K (vibrations below 60 cm^-1 counted as 60): 475.7 J/(mol K)
Rotational constants (GHz): 1.778, 0.260, 0.258

C=C[C@@H](N/C=C/[N+](=O)[O-])N(C)C, C7H13N3O2

Harmonic vibrations (cm^-1): 32, 49, 75, 97, 132, 147, 187, 241, 256, 268, 272, 303, 354, 386, 393, 476, 521, 553, 588, 604, 680, 730, 770, 790, 876, 956, 980, 986, 1014, 1029, 1054, 1070, 1080, 1121, 1160, 1190, 1215, 1246, 1291, 1307, 1315, 1326, 1350, 1386, 1389, 1443, 1451, 1472, 1490, 1496, 1505, 1514, 1529, 1560, 1693, 1704, 2961, 2973, 3044, 3080, 3085, 3125, 3132, 3155, 3181, 3198, 3247, 3258, 3607
Zero-point energy: 130.3 kcal/mol
Entropy at 298.15 K (vibrations below 60 cm^-1 counted as 60): 475.1 J/(mol K)
Rotational constants (GHz): 1.565, 0.441, 0.386